Deprotonation enthalpies, calculated (isolated molecules, 298.15 K, ±1.9 kJ/mol):

C1CC2CSCNC2N1

ion formed,atom,deprotonation enthalpy (kJ/mol)
C1CC2CSCNC2[N-]1,N,1594

C1CC2CSNC2CN1

ion formed,atom,deprotonation enthalpy (kJ/mol)
C1CC2CS[N-]C2CN1,N,1560
C1CC2CSNC2C[N-]1,N,1591

C1CC2NC2CS1

ion formed,atom,deprotonation enthalpy (kJ/mol)
C1CC2[N-]C2CS1,N,1590

C1CC2NCC2CN1

ion formed,atom,deprotonation enthalpy (kJ/mol)
C1CC2NCC2C[N-]1,N,1616
C1CC2[N-]CC2CN1,N,1622

C1CC2NCNC2N1

ion formed,atom,deprotonation enthalpy (kJ/mol)
C1CC2NCNC2[N-]1,N,1600
C1CC2[N-]CNC2N1,N,1602
C1[N-]C2NCCC2N1,N,1606